Calculated enthalpies of homolysis (gas phase, 298.15 K, some bonds left out, machine-learned potential, ±2 kJ/mol):

COCC(O)CS

bond: radicals formed, enthalpy of homolysis (kJ/mol)
- C-O: [CH3] + [O]CC(O)CS, 351
- C-O: C[O] + [CH2]C(O)CS, 362
- C-C: [CH2]OC + O[CH]CS, 347
- C-O: COC[CH]CS + [OH], 403
- C-C: COC[CH]O + [CH2]S, 339
- C-S: [CH2]C(O)COC + [SH], 317
- C-H: [CH2]OCC(O)CS + [H], 405
- C-H: CO[CH]C(O)CS + [H], 399
- C-H: COC[C](O)CS + [H], 396
- O-H: COCC([O])CS + [H], 453
- C-H: COCC(O)[CH]S + [H], 394
- S-H: COCC(O)C[S] + [H], 364

COCC(O)C[N+](=O)[O-]

- C-O: [CH3] + [O]CC(O)C[N+](=O)[O-], 354
- C-O: C[O] + [CH2]C(O)C[N+](=O)[O-], 364
- C-C: [CH2]OC + O=[N+]([O-])C[CH]O, 348
- C-O: COC[CH]C[N+](=O)[O-] + [OH], 404
- C-C: COC[CH]O + [CH2][N+](=O)[O-], 366
- C-H: [CH2]OCC(O)C[N+](=O)[O-] + [H], 406
- C-H: CO[CH]C(O)C[N+](=O)[O-] + [H], 402
- C-H: COC[C](O)C[N+](=O)[O-] + [H], 390
- O-H: COCC([O])C[N+](=O)[O-] + [H], 452
- C-H: COCC(O)[CH][N+](=O)[O-] + [H], 414
- C-N: [CH2]C(O)COC + O=[N+][O-], 260

COCC(O)Cc1ccccc1

- C-O: [CH3] + [O]CC(O)Cc1ccccc1, 352
- C-O: C[O] + [CH2]C(O)Cc1ccccc1, 365
- C-C: [CH2]OC + O[CH]Cc1ccccc1, 355
- C-O: COC[CH]Cc1ccccc1 + [OH], 409
- C-C: COC[CH]O + [CH2]c1ccccc1, 315
- C-C: [CH2]C(O)COC + [c]1ccccc1, 435
- C-H: [CH2]OCC(O)Cc1ccccc1 + [H], 404
- C-H: CO[CH]C(O)Cc1ccccc1 + [H], 405
- C-H: COC[C](O)Cc1ccccc1 + [H], 394
- O-H: COCC([O])Cc1ccccc1 + [H], 445
- C-H: COCC(O)[CH]c1ccccc1 + [H], 378
- C-H: COCC(O)Cc1[c]cccc1 + [H], 471
- C-H: COCC(O)Cc1c[c]ccc1 + [H], 471
- C-H: COCC(O)Cc1cc[c]cc1 + [H], 472

COCC(O)Cc1ccco1

- C-O: [CH3] + [O]CC(O)Cc1ccco1, 353
- C-O: C[O] + [CH2]C(O)Cc1ccco1, 364
- C-C: [CH2]OC + O[CH]Cc1ccco1, 355
- C-O: COC[CH]Cc1ccco1 + [OH], 410
- C-C: COC[CH]O + [CH2]c1ccco1, 301
- C-C: [CH2]C(O)COC + [c]1ccco1, 473
- C-H: [CH2]OCC(O)Cc1ccco1 + [H], 406
- C-H: CO[CH]C(O)Cc1ccco1 + [H], 405
- C-H: COC[C](O)Cc1ccco1 + [H], 397
- O-H: COCC([O])Cc1ccco1 + [H], 450
- C-H: COCC(O)[CH]c1ccco1 + [H], 365
- C-H: COCC(O)Cc1[c]cco1 + [H], 501
- C-H: COCC(O)Cc1c[c]co1 + [H], 501
- C-H: COCC(O)Cc1cc[c]o1 + [H], 501

COCC(O)[Si](C)(C)C

- C-O: [CH3] + C[Si](C)(C)C(O)C[O], 352
- C-O: C[O] + [CH2]C(O)[Si](C)(C)C, 355
- C-C: [CH2]OC + C[Si](C)(C)[CH]O, 334
- C-O: COC[CH][Si](C)(C)C + [OH], 375
- C-Si: COC[CH]O + C[Si](C)C, 346
- C-Si: COCC(O)[Si](C)C + [CH3], 389
- C-H: [CH2]OCC(O)[Si](C)(C)C + [H], 403
- C-H: CO[CH]C(O)[Si](C)(C)C + [H], 399
- C-H: COC[C](O)[Si](C)(C)C + [H], 371
- O-H: COCC([O])[Si](C)(C)C + [H], 405
- C-H: [CH2][Si](C)(C)C(O)COC + [H], 424

COCC(O)c1ccc([N+](=O)[O-])cc1

- C-O: [CH3] + [O]CC(O)c1ccc([N+](=O)[O-])cc1, 355
- C-O: C[O] + [CH2]C(O)c1ccc([N+](=O)[O-])cc1, 371
- C-C: [CH2]OC + O=[N+]([O-])c1ccc([CH]O)cc1, 301
- C-O: COC[CH]c1ccc([N+](=O)[O-])cc1 + [OH], 357
- C-C: COC[CH]O + O=[N+]([O-])c1cc[c]cc1, 421
- C-H: [CH2]OCC(O)c1ccc([N+](=O)[O-])cc1 + [H], 406
- C-H: CO[CH]C(O)c1ccc([N+](=O)[O-])cc1 + [H], 404
- C-H: COC[C](O)c1ccc([N+](=O)[O-])cc1 + [H], 342
- O-H: COCC([O])c1ccc([N+](=O)[O-])cc1 + [H], 450
- C-H: COCC(O)c1[c]cc([N+](=O)[O-])cc1 + [H], 473
- C-H: COCC(O)c1c[c]c([N+](=O)[O-])cc1 + [H], 484